Electron affinities of radicals, computed (gas phase, 298.15 K, machine-learned potential, ±0.5 kcal/mol):

| radical | anion | electron affinity (kcal/mol) |
| --- | --- | --- |
| COCc1cccc(C[CH]C(=O)O)c1 | COCc1cccc(C[CH-]C(=O)O)c1 | 46.5 |
| C=CC[N]C(=O)NC(C)C | C=CC[N-]C(=O)NC(C)C | 57.2 |
| C=CCNC(=O)[N]C(C)C | C=CCNC(=O)[N-]C(C)C | 58.0 |
| COCc1cccc(CCC([O])=O)c1 | COCc1cccc(CCC(=O)[O-])c1 | 84.5 |